Calculated electron affinities of radicals (isolated molecules, 298.15 K, ±2 kJ/mol):

| radical | anion | electron affinity (kJ/mol) |
| --- | --- | --- |
| [NH]S(=O)(=O)C1CCCN1 | [NH-]S(=O)(=O)C1CCCN1 | 322.8 |
| NS(=O)(=O)[C]1CCCN1 | NS(=O)(=O)[C-]1CCCN1 | 117.2 |
| [NH]S(=O)(=O)C1CCCO1 | [NH-]S(=O)(=O)C1CCCO1 | 324.8 |
| NS(=O)(=O)[C]1CCCO1 | NS(=O)(=O)[C-]1CCCO1 | 148.3 |